A distorted molecule, calculated positions (Å) and forces (kJ/mol/Å, ±0.9). Atoms in the order of the SMILES, hydrogens last

**CC(=O)OC(=O)Cc1ccc(C)cc1**

Energy above the relaxed shape: 61.4 kJ/mol

Positions:
C1 1.441 -2.114 -1.571
C2 1.776 -0.661 -1.792
O3 2.758 -0.028 -1.473
O4 0.754 -0.066 -2.546
C5 0.675 1.301 -2.543
O6 0.333 1.894 -3.592
C7 0.751 2.017 -1.191
C8 0.048 1.240 -0.132
C9 0.768 0.638 0.977
C10 0.092 -0.060 1.940
C11 -1.294 -0.281 1.932
C12 -1.972 -1.033 2.987
C13 -1.991 0.290 0.822
C14 -1.349 1.012 -0.162
H15 2.379 -2.607 -1.195
H16 0.638 -2.138 -0.885
H17 1.121 -2.568 -2.534
H18 0.276 3.009 -1.307
H19 1.793 2.093 -0.989
H20 1.802 0.784 0.992
H21 0.669 -0.505 2.716
H22 -1.328 -1.778 3.388
H23 -2.350 -0.367 3.759
H24 -2.856 -1.582 2.516
H25 -3.031 0.193 0.747
H26 -1.885 1.479 -0.983

Forces:
C1 204.0 0.8 -100.3
C2 25.8 81.6 -54.4
O3 -99.2 -101.9 -13.7
O4 70.6 -24.7 33.9
C5 -193.0 248.0 -277.2
O6 125.9 -200.5 304.4
C7 -80.7 -13.8 -84.7
C8 -6.6 -151.3 220.8
C9 -213.9 140.7 -246.1
C10 -60.9 -60.3 39.4
C11 62.7 152.6 -230.3
C12 -204.8 -75.4 -73.2
C13 125.7 -39.2 116.6
C14 141.4 79.3 -45.6
H15 -117.6 33.5 -23.3
H16 -75.7 -26.6 80.9
H17 20.3 33.0 66.9
H18 46.3 -49.6 -16.7
H19 75.5 38.2 44.2
H20 139.4 2.6 26.1
H21 31.7 -24.7 63.1
H22 44.7 -45.4 57.4
H23 -0.9 -14.3 16.5
H24 94.6 69.0 79.6
H25 -130.8 -28.6 2.3
H26 -24.5 -23.0 13.3

Bond to hydrogen, length, relaxed length, force on H away from its neighbour:
C1–H15 1.124 1.084 -120.6
C1–H16 1.056 1.090 110.7
C1–H17 1.112 1.087 -77.3
C7–H18 1.106 1.089 -62.6
C7–H19 1.064 1.088 85.0
C9–H20 1.044 1.082 138.8
C10–H21 1.064 1.083 73.5
C12–H22 1.063 1.089 80.5
C12–H23 1.087 1.090 3.3
C12–H24 1.142 1.089 -139.2
C13–H25 1.047 1.082 132.4
C14–H26 1.086 1.083 -7.9